Acidities, calculated (isolated molecules, 298.15 K, ±3 kJ/mol):

**N#Cc1ccc(N(C(=O)O)C2CO2)cc1**

ion formed: atom | deprotonation enthalpy (kJ/mol)
N#Cc1ccc(N(C(=O)[O-])C2CO2)cc1: O | 1344.3

**Nc1nnc(S(=O)(=O)COC(F)(F)F)nc1CCC=O**

Nc1nnc(S(=O)(=O)COC(F)(F)F)nc1C[CH-]C=O: C | 1373.8
[NH-]c1nnc(S(=O)(=O)COC(F)(F)F)nc1CCC=O: N | 1376.5
Nc1nnc(S(=O)(=O)[CH-]OC(F)(F)F)nc1CCC=O: C | 1467.4

**C#Cc1cccc(C(C)(C)C)n1**

[C-]#Cc1cccc(C(C)(C)C)n1: C | 1542.4

**O=S(=O)(CCc1ccccc1)NCC1CC1**

O=S(=O)(CCc1ccccc1)[N-]CC1CC1: N | 1448.6
O=S(=O)([CH-]Cc1ccccc1)NCC1CC1: C | 1531.4

**C=COC(=O)COC(C)=O**

C=COC(=O)[CH-]OC(C)=O: C | 1494.5
C=COC(=O)COC([CH2-])=O: C | 1528.0

**COc1cccc(NCF)c1**

COc1cccc([N-]CF)c1: N | 1491.5

**O=C(O)c1cnc2c3c(ccc2n1)CCN3**

O=C([O-])c1cnc2c3c(ccc2n1)CCN3: O | 1417.6
O=C(O)c1cnc2c3c(ccc2n1)CC[N-]3: N | 1454.1